# Acidities (computed, isolated molecules, 298.15 K, machine-learned potential, ±2 kJ/mol)

## CC(=O)Nc1cc2ccc(CN)cc2o1

| ion formed | atom | deprotonation enthalpy (kJ/mol) |
| --- | --- | --- |
| CC(=O)[N-]c1cc2ccc(CN)cc2o1 | N | 1406.0 |
| [CH2-]C(=O)Nc1cc2ccc(CN)cc2o1 | C | 1511.5 |
| CC(=O)Nc1cc2ccc(C[NH-])cc2o1 | N | 1619.9 |

## O=P(O)(O)OCc1ccco1

| ion formed | atom | deprotonation enthalpy (kJ/mol) |
| --- | --- | --- |
| O=P([O-])(O)OCc1ccco1 | O | 1364.5 |

## O=C(O)CCS(=O)(=O)O

| ion formed | atom | deprotonation enthalpy (kJ/mol) |
| --- | --- | --- |
| O=C(O)CCS(=O)(=O)[O-] | O | 1277.1 |
| O=C(O)C[CH-]S(=O)(=O)O | C | 1471.2 |

## CC(=O)N1CC(CN)CC1=O

| ion formed | atom | deprotonation enthalpy (kJ/mol) |
| --- | --- | --- |
| CC(=O)N1CC(CN)[CH-]C1=O | C | 1490.9 |
| [CH2-]C(=O)N1CC(CN)CC1=O | C | 1526.9 |
| CC(=O)N1CC(C[NH-])CC1=O | N | 1594.2 |